Calculated forces (±0.009 eV/Å), one bond to hydrogen stretched or pressed. Atoms in the order of the SMILES, hydrogens last

molecule	bond	relaxed length (Å)	length (Å)	force on H, away from its neighbour (eV/Å)	energy above the relaxed shape (eV)
CO[C@@H]1O[C@H]1c1ccncc1	C1–H13	1.090	1.308	-3.904	0.523
C#CC/C=C\C=C\C(C)(C)C	C9–H19	1.091	0.959	6.413	0.371
FC[C@@H]1C=C(c2ccncc2)C1	C11–H20	1.081	1.405	-4.766	1.042
C[C@@H](Nc1ccncc1)C(=O)O	O12–H22	0.966	0.850	8.797	0.445